Bond dissociation enthalpy by substituent (computed, isolated molecules, 298.15 K, machine-learned potential, ±0.4 kcal/mol):

substituent: molecule, product, bond dissociation enthalpy (kcal/mol)
- 4-cyanophenyl: N#Cc1ccc(CC(=O)O)cc1, [CH2]c1ccc(C#N)cc1 + O=[C]O, 78.4
- propynyl: CC#CCC(=O)O, [CH2]C#CC + O=[C]O, 79.0
- dimethylamino: CN(C)CC(=O)O, [CH2]N(C)C + O=[C]O, 84.1
- acetamido: CC(=O)NCC(=O)O, [CH2]NC(C)=O + O=[C]O, 86.4
- ethyl: CCCC(=O)O, [CH2]CC + O=[C]O, 93.1
- cyanomethyl: N#CCCC(=O)O, [CH2]CC#N + O=[C]O, 93.4
- propargyl: C#CCCC(=O)O, C#CC[CH2] + O=[C]O, 93.7
- 2-hydroxyethyl: O=C(O)CCCO, O=[C]O + [CH2]CCO, 94.4